## Computed deprotonation enthalpies of N#Cc1cc(C2CC2)ccc1CN (isolated molecules, 298.15 K, ±0.6 kcal/mol)

ion formed: atom, deprotonation enthalpy (kcal/mol)
N#Cc1cc(C2CC2)ccc1C[NH-]: N, 383.8